# Geometry (computed, isolated molecules, Å, at the energy minimum)

35
C14H15FN4O
N 1.2559 -0.8788 -0.1830
N -0.9439 -0.8440 -1.0379
H -1.6060 4.1113 1.1709
C 1.3735 1.9040 -0.2312
H -0.3512 -1.6502 -2.9095
C 2.4724 1.1614 0.2099
H 4.9717 3.4213 1.0341
C -1.0616 -0.9331 -2.4959
C -2.0208 -4.1679 -0.3067
C 2.3483 -0.2260 0.2233
C 4.0128 3.0733 0.6812
H 4.4787 1.0656 1.0042
N -0.9084 1.9122 -1.1063
C 0.2279 1.2409 -0.6316
H -0.8703 0.0556 -2.9064
H 1.3859 2.9841 -0.2439
C -1.5043 3.0901 0.8147
H -2.2963 -5.0264 -0.9037
C -1.3497 -1.9642 1.0769
H -2.4692 2.5817 0.8764
O -1.0827 3.1908 -0.5420
H -1.7573 -3.0299 2.8661
C -1.7220 -3.0738 1.7876
H 3.3096 3.8234 0.3473
C -2.0655 -4.2229 1.0722
H -0.7709 2.5553 1.4199
C -1.2913 -1.9935 -0.3260
H -1.7442 1.3549 -0.9442
H 3.1690 -0.8407 0.5721
F -1.0714 -0.8202 1.7234
H -2.3693 -5.1249 1.5806
N -1.6368 -3.0829 -0.9956
H -2.0661 -1.2504 -2.7575
C 0.2263 -0.1642 -0.6012
C 3.7273 1.7682 0.6623
SMILES: C=Cc1cnc(N(C)c2ncccc2F)c(NOC)c1

24
C9H12N2O
H 2.2981 2.3470 -1.1787
C 0.0470 -0.3561 -3.1577
C -0.8565 -0.3577 3.0678
N 0.7869 1.0184 0.2378
C -0.1557 -1.5364 -3.7507
H 1.1594 2.3679 -2.5353
H 2.4090 1.1340 -2.4732
C 0.0158 -0.1376 -1.7077
C -0.8098 -0.8679 -0.8675
H -0.3252 -2.4384 -3.1782
H -1.4905 -1.6053 -1.2755
H -1.2696 -0.4946 5.1600
C 1.7286 1.7256 -1.8620
H -0.1444 -1.6252 -4.8268
H -0.6149 -1.4092 2.9185
N -0.8451 -0.7078 0.4581
C -0.6279 0.0784 4.4925
H -1.8891 -0.2070 2.7555
O 0.0043 0.4457 2.2505
C -0.0319 0.2261 0.9349
H 0.2525 0.5088 -3.7767
C 0.8096 0.8401 -1.0781
H -0.8586 1.1350 4.6104
H 0.4081 -0.0838 4.7821
SMILES: C=Cc1cnc(OCC)nc1C

34
C17H13NO2S
O 1.1864 2.0330 3.6884
C -0.0958 1.3222 -4.6992
C -0.9852 -2.2968 -1.3437
C 0.3236 0.3766 1.6894
H 0.4760 2.6269 -2.4369
H 1.8785 3.8400 4.2430
C -0.4273 -2.2367 2.3322
H 0.0494 -1.6970 4.3531
H -0.7212 -3.2501 2.5710
H -0.3376 -0.4527 -5.8327
N 0.2003 1.2093 -0.9917
O 0.8476 0.4760 5.2677
S -1.4663 -3.4971 -2.5544
H -2.4269 -2.7699 -3.1400
C -0.9424 -2.6864 -0.0423
C -0.1066 -0.4890 0.6695
H 2.4554 2.4932 5.2659
C -0.1610 0.7755 -3.3402
C -0.1599 -0.0603 -0.7121
H -0.1415 1.1095 -6.7911
C 0.3756 -0.0665 2.9965
H -0.8288 -1.2021 -3.8368
C -0.4855 -1.8066 0.9906
C 0.8194 0.8141 4.1089
H 0.6114 1.3838 1.4331
C 1.6055 2.9139 4.7353
H 0.0635 2.3926 -4.7621
C -0.5672 -0.9656 -1.7201
C -0.0024 -1.3830 3.3208
C -0.2006 0.6199 -5.8311
H 0.7927 3.0760 5.4382
H -1.2689 -3.6814 0.2300
C -0.5470 -0.5195 -3.0478
C 0.1863 1.5982 -2.2512
SMILES: C=Cc1cnc2c(c1)c(S)cc1ccc(C(=O)OC)cc12

25
C10H13NO
H -3.5968 -0.1090 0.7505
H -2.9229 0.2793 -0.8284
H -0.2572 1.4253 -3.0522
N -0.3691 -1.8176 2.1343
C 0.7949 -1.4081 1.6404
H -2.8068 1.4419 0.4832
H 0.5732 -1.0605 -2.0513
C -0.2279 0.1920 0.1679
H 4.3143 0.3366 0.6793
H -1.3192 0.1776 -2.3996
H 1.6783 -1.9133 2.0111
C -1.4624 -0.2278 0.6834
H 2.4135 0.2238 -0.8159
H 3.2471 -0.1308 2.1133
O 0.6830 -0.2966 -2.6232
C -2.7658 0.3783 0.2449
H 0.7850 1.7713 -0.8658
H -2.4061 -1.5536 2.0777
C 2.2859 -0.0074 0.2337
C 3.3383 0.0648 1.0534
C -1.4634 -1.2198 1.6595
C 0.9363 -0.4036 0.6762
C -0.3323 0.6386 -2.3043
C -0.1647 1.2409 -0.9092
H -0.9553 1.9776 -0.7592
SMILES: C=Cc1cncc(C)c1CCO

44
C19H21NO3
H -4.3192 -1.5590 -2.4200
C 0.8830 2.6758 2.7357
C 1.3345 -1.5022 -0.8434
C -0.6568 -0.2651 -2.3434
H 3.5929 -2.2175 0.6717
C 3.2590 1.4070 -0.9660
H -0.9141 -2.0678 -3.4628
C -1.1417 2.0298 3.5523
H 0.7774 -2.3012 -0.3539
H -3.5889 -0.3628 -1.3582
C 3.6055 -1.1856 0.3213
H -1.9435 -1.2994 1.1741
C 0.4594 -0.4561 -1.4605
C 2.1836 -0.6760 0.1709
C -1.2710 1.0166 2.6097
O 1.9481 1.6922 0.9253
H 4.1311 1.4309 -0.3159
H -4.1013 -1.9344 -0.6914
C -2.4617 0.1607 2.6337
H 3.0343 2.4215 -1.2893
H 4.1424 -1.1628 -0.6268
H 1.7378 3.3379 2.7879
H 3.4808 0.8005 -1.8425
O 0.1216 1.7535 -1.6714
H -3.5793 -1.4998 1.9928
N -0.0852 2.8486 3.6222
H -2.1962 -0.8595 -3.6953
H 1.9790 -1.9707 -1.5917
C -2.3110 -1.9963 -1.8584
H 4.1637 -0.5943 1.0466
H 1.6988 -0.7559 1.1444
C -3.6708 -1.4333 -1.5520
H -0.3296 0.0849 0.9184
H -1.5151 1.7075 -2.9476
C -0.2435 0.8488 1.6728
C 2.0608 0.8397 -0.2246
O -1.8272 -2.9139 -1.2327
C 0.8542 1.6911 1.7349
C -2.6674 -0.9306 1.8891
C -1.5234 -1.3128 -2.9679
C 0.8579 0.7759 -1.0985
H -3.2253 0.4580 3.3434
H -1.9213 2.1884 4.2872
C -0.8121 1.0878 -2.4201
SMILES: C=Cc1cncc(O[C@]2(C)c3occ(CC(C)=O)c3C[C@H]2C)c1